Calculated heats of reaction (isolated molecules, 298.15 K, from a machine-learned potential, ±4 kJ/mol):

{"reaction": "Nc1nc(Br)cc(-c2ccccc2)n1 + O[N+](=O)[O-] = Nc1nc(Br)cc(-c2ccccc2[N+](=O)[O-])n1 + O", "delta_h_kj_per_mol": -106.1, "gibbs_energy_of_reaction_kj_per_mol": -98.6}
{"reaction": "Nc1nc(Br)cc(-c2ccccc2)n1 + ClCl = Nc1nc(Br)cc(-c2ccccc2Cl)n1 + Cl", "delta_h_kj_per_mol": -110.5, "gibbs_energy_of_reaction_kj_per_mol": -107.7}
{"reaction": "Nc1nc(Br)cc(-c2ccccc2)n1 + O[N+](=O)[O-] = Nc1nc(Br)cc(-c2cccc([N+](=O)[O-])c2)n1 + O", "delta_h_kj_per_mol": -125.6, "gibbs_energy_of_reaction_kj_per_mol": -118.6}
{"reaction": "Nc1nc(Br)cc(-c2ccccc2)n1 + ClCl = Nc1nc(Br)c(Cl)c(-c2ccccc2)n1 + Cl", "delta_h_kj_per_mol": -95.0, "gibbs_energy_of_reaction_kj_per_mol": -91.5}
{"reaction": "Nc1nc(Br)cc(-c2ccccc2)n1 + Cl = Nc1nc(Cl)cc(-c2ccccc2)n1 + Br", "delta_h_kj_per_mol": 1.8, "gibbs_energy_of_reaction_kj_per_mol": 2.0}